Computed vibrations (gas phase, harmonic)

**CC(=O)C/C=C/C(F)(F)F, C6H7F3O**

Harmonic vibrations (cm^-1): 23, 39, 74, 102, 108, 183, 253, 283, 388, 408, 458, 466, 552, 566, 626, 688, 788, 827, 875, 901, 964, 992, 1045, 1108, 1170, 1175, 1195, 1235, 1307, 1326, 1340, 1386, 1403, 1454, 1475, 1487, 1744, 1781, 3024, 3046, 3081, 3116, 3166, 3191, 3202
Zero-point energy: 77.2 kcal/mol
Entropy at 298.15 K (vibrations below 60 cm^-1 counted as 60): 431.4 J/(mol K)
Rotational constants (GHz): 3.407, 0.510, 0.491

**CC(=O)C/C=C\C(F)(F)F, C6H7F3O**

Harmonic vibrations (cm^-1): 20, 36, 64, 111, 128, 186, 276, 300, 395, 447, 473, 502, 557, 568, 617, 710, 724, 829, 839, 898, 961, 994, 1047, 1068, 1169, 1178, 1198, 1238, 1256, 1297, 1360, 1400, 1437, 1457, 1474, 1486, 1720, 1782, 3022, 3045, 3104, 3115, 3167, 3192, 3220
Zero-point energy: 77.3 kcal/mol
Entropy at 298.15 K (vibrations below 60 cm^-1 counted as 60): 427.6 J/(mol K)
Rotational constants (GHz): 2.990, 0.618, 0.574